# Reaction enthalpies from bond strengths (computed, gas phase, 298.15 K, bond dissociation enthalpies in kcal/mol, ±0.5 kcal/mol)

C=CC(C#N)NC=CC + CCl -> CC=CNC(C)C#N + C=CCl: ΔH -1.4 kcal/mol
  broken: C-C in C=CC(C#N)NC=CC 82.3, C-Cl in CCl 83.6
  formed: C-C in CC=CNC(C)C#N 72.7, C-Cl in C=CCl 94.6